Geometry and vibrations of C=C(/C=C/N(C)C)S(C)(=O)=O, C7H13NO2S, calculated (gas phase, Å, at the energy minimum):

Harmonic vibrations (cm^-1): 51, 59, 111, 115, 165, 193, 195, 220, 225, 254, 280, 334, 340, 352, 426, 455, 457, 535, 570, 595, 674, 704, 795, 827, 887, 926, 975, 978, 992, 996, 1088, 1125, 1130, 1166, 1172, 1234, 1298, 1335, 1348, 1355, 1379, 1402, 1438, 1451, 1457, 1466, 1475, 1494, 1498, 1517, 1531, 1633, 1688, 2986, 2998, 3062, 3087, 3090, 3135, 3139, 3154, 3168, 3176, 3178, 3200, 3263
Zero-point energy: 5.394 eV
Entropy at 298.15 K (vibrations below 60 cm^-1 counted as 60): 466.5 J/(mol K)
Rotational constants (GHz): 1.863, 0.536, 0.469

24
C=C(/C=C/N(C)C)S(C)(=O)=O
H 1.398 -2.732 -0.991
H -0.847 -2.254 2.111
S -1.521 2.073 -0.231
O -2.066 3.188 -0.947
H -0.639 -3.462 0.834
C 1.745 -2.326 -0.033
C -0.020 -0.702 0.273
H 2.480 -1.548 -0.233
H -0.646 2.712 -2.752
H 0.187 3.439 0.633
H -1.179 3.195 1.762
H 2.229 -3.121 0.530
C 0.319 0.028 -0.813
H -0.896 -0.438 0.850
H 1.153 -0.278 -1.432
H 0.566 1.359 -3.163
H 0.549 -3.338 2.145
O -2.410 1.106 0.351
C -0.354 1.232 -1.277
N 0.661 -1.789 0.755
H 0.032 1.898 1.539
C -0.129 1.809 -2.467
C -0.112 -2.767 1.495
C -0.500 2.715 1.061